Vibrations, computed (isolated molecules, harmonic)

**O=C(N[C@H]1CC[C@H]2CN(C(F)(F)F)CS[C@@H]2CC1)c1ccccc1, C17H21F3N2OS**

Frequencies (harmonic, cm-1): 17, 26, 35, 48, 57, 67, 99, 113, 132, 134, 170, 181, 223, 236, 249, 285, 304, 310, 317, 340, 355, 379, 398, 409, 412, 430, 445, 455, 470, 496, 505, 528, 600, 603, 615, 625, 682, 693, 703, 723, 774, 781, 804, 812, 839, 844, 864, 879, 907, 913, 933, 947, 949, 964, 988, 995, 1013, 1017, 1040, 1046, 1061, 1075, 1092, 1100, 1114, 1119, 1142, 1150, 1161, 1169, 1175, 1180, 1199, 1204, 1214, 1243, 1257, 1275, 1281, 1284, 1288, 1298, 1325, 1328, 1334, 1344, 1350, 1352, 1363, 1383, 1388, 1396, 1408, 1409, 1419, 1423, 1480, 1482, 1488, 1490, 1500, 1504, 1508, 1522, 1550, 1629, 1652, 1726, 2964, 2994, 3000, 3009, 3028, 3033, 3035, 3043, 3050, 3070, 3074, 3080, 3094, 3125, 3148, 3176, 3186, 3197, 3206, 3213, 3645
Zero-point energy: 230.7 kcal/mol
Entropy at 298.15 K (vibrations below 60 cm^-1 counted as 60): 639.6 J/(mol K)
Rotational constants (GHz): 0.558, 0.072, 0.070

**O=C(N[C@H]1CC[C@@H]2CN(C(F)(F)F)CS[C@H]2CC1)c1ccccc1, C17H21F3N2OS**

Frequencies (harmonic, cm-1): 18, 27, 31, 50, 61, 68, 93, 114, 126, 146, 172, 182, 220, 236, 256, 282, 297, 309, 328, 341, 370, 390, 409, 410, 418, 440, 445, 459, 466, 470, 505, 572, 600, 602, 620, 625, 681, 697, 703, 719, 724, 785, 803, 812, 839, 850, 864, 876, 893, 904, 935, 945, 950, 982, 996, 1013, 1017, 1020, 1036, 1046, 1060, 1084, 1089, 1100, 1109, 1119, 1134, 1145, 1164, 1175, 1178, 1180, 1187, 1200, 1218, 1236, 1259, 1272, 1277, 1282, 1286, 1296, 1326, 1329, 1334, 1344, 1351, 1352, 1361, 1383, 1389, 1394, 1403, 1408, 1421, 1422, 1480, 1482, 1489, 1492, 1500, 1504, 1510, 1522, 1550, 1629, 1652, 1725, 2968, 2998, 3001, 3008, 3023, 3032, 3037, 3048, 3055, 3066, 3074, 3079, 3099, 3122, 3148, 3177, 3186, 3197, 3207, 3214, 3637
Zero-point energy: 230.8 kcal/mol
Entropy at 298.15 K (vibrations below 60 cm^-1 counted as 60): 638.4 J/(mol K)
Rotational constants (GHz): 0.575, 0.073, 0.070